**Computed dissociation curves of hydrogen peroxide (OO) and naphthalene (c1ccc2ccccc2c1), O···C (isolated molecules, molecules kept rigid in the shapes that they have in contact, zero with the same shapes far apart, machine-learned potential, ±0.1 kcal/mol)**

distance (Å): interaction energy (kcal/mol)
2.86: -2.6
3.06: -4.9
3.26: -5.4
3.46: -5.1
3.66: -4.5
3.96: -3.5
4.26: -2.6
4.76: -1.6
5.26: -1.1
6.26: -0.5
7.26: -0.3
9.26: -0.1